Computed acidities of C=CCC(=NO)C1CO1 (isolated molecules, 298.15 K, ±2 kJ/mol)

{"ion_formed": "C=CCC(=N[O-])C1CO1", "atom": "O", "deprotonation_enthalpy_kj_per_mol": 1482}